Computed reaction enthalpies from bond strengths (isolated molecules, 298.15 K, bond dissociation enthalpies in kJ/mol, machine-learned potential, ±1.8 kJ/mol)

CCCCN(C)C + methane (C) → CCCCCN(C)C + hydrogen ([H][H]): ΔH 52.8 kJ/mol
  broken: C-H in CCCCN(C)C 423.6, C-H in methane (C) 438.0
  formed: C-C in CCCCCN(C)C 373.4, H-H in hydrogen ([H][H]) 435.4

formylacetylene (C#CC=O) + methane (C) → propyne (C#CC) + formaldehyde (C=O): ΔH 17.3 kJ/mol
  broken: C-C in formylacetylene (C#CC=O) 475.8, C-H in methane (C) 438.0
  formed: C-C in propyne (C#CC) 528.0, C-H in formaldehyde (C=O) 368.5